Computed geometry (isolated molecules, Å, at the energy minimum):

22
C7H9NO4S
C -1.082 -0.082 2.793
C -0.263 -0.016 -1.921
H -0.818 0.960 2.618
O 1.163 1.207 0.641
H 1.991 1.275 -2.014
C -0.875 -0.764 0.274
H -2.167 -0.148 2.731
N -1.269 0.782 -1.423
S 1.733 -0.006 -0.002
C 0.257 -0.837 -0.761
O 0.139 -0.015 -3.059
C -1.664 0.474 -0.129
C 2.580 0.530 -1.487
H -0.723 -0.408 3.764
C -0.440 -0.919 1.735
H -1.555 -1.605 0.094
H 3.517 0.959 -1.138
O -2.530 1.043 0.479
H -1.725 1.494 -1.972
H 0.558 -1.835 -1.064
H 2.772 -0.330 -2.126
O 0.401 -1.758 1.969
SMILES: CC(=O)[C@H]1C(=O)NC(=O)[C@H]1[S@@](C)=O

22
C7H9NO4S
C -0.395 -2.040 0.132
H -1.896 1.372 -2.014
H -0.311 -3.079 -1.725
H -0.410 0.127 1.534
S 1.586 1.250 0.777
H 1.156 -0.839 -0.745
H 0.357 3.186 1.446
H 2.024 3.111 2.106
C -0.057 -3.253 -0.680
O -1.026 -2.077 1.162
C -1.036 1.398 -0.096
H -0.579 -4.119 -0.287
N -1.292 0.901 -1.359
H 0.738 2.105 2.825
O -0.777 -0.901 -2.687
C -0.044 0.455 0.562
H 1.020 -3.417 -0.633
C -0.675 -0.296 -1.652
O -1.525 2.394 0.369
C 0.123 -0.704 -0.414
O 1.906 1.875 -0.527
C 1.111 2.554 1.906
SMILES: CC(=O)[C@H]1C(=O)NC(=O)[C@@H]1[S@](C)=O

28
C15H10O2S
S 2.024 -0.030 -3.742
H -1.520 -1.727 -0.579
H 0.731 1.773 0.394
H -3.030 -1.320 1.335
H -3.681 0.045 3.287
C -2.017 0.473 1.983
C -2.210 -0.644 1.132
C -0.317 0.018 -0.173
C -0.092 1.108 0.616
H 3.484 -0.396 -5.648
H -1.432 3.557 4.272
C -0.752 2.481 2.566
H -3.307 2.000 4.737
C 3.139 -0.852 -4.735
C 1.203 -1.308 -1.388
C -2.865 0.727 3.088
C -1.380 -0.875 0.068
O 0.497 -0.149 -1.291
C 3.490 -2.074 -4.223
H 4.186 -2.743 -4.704
C -1.588 2.702 3.630
C -2.656 1.816 3.895
C 2.837 -2.346 -2.999
O 1.172 -2.192 -0.576
H 0.067 3.157 2.361
C 2.007 -1.323 -2.613
C -0.945 1.363 1.718
H 2.955 -3.242 -2.410
SMILES: O=C(Oc1ccc2ccccc2c1)c1cccs1

24
C7H13ClO2S
H -1.905 -1.868 0.663
H 2.371 -0.967 -1.377
H -3.602 0.077 0.178
O -0.741 1.187 1.873
H 1.795 1.938 -0.490
C 1.886 1.109 -1.185
H 1.255 0.109 1.256
C -0.020 -1.027 -0.056
H 1.332 2.277 -2.849
S -1.786 0.219 1.679
H -0.647 -1.774 1.892
C 2.310 -0.203 -0.599
H 0.083 -1.929 -0.662
C 1.349 -0.657 0.491
Cl 2.045 -2.089 1.332
H 1.701 0.498 -3.193
H -3.259 1.732 0.749
C -2.823 0.809 0.374
H -0.337 -0.228 -0.729
C -1.069 -1.269 1.021
O -2.631 -0.154 2.774
C 1.621 1.305 -2.475
H 3.302 -0.106 -0.156
H -2.229 1.011 -0.512
SMILES: C=CC[C@H](Cl)CCS(C)(=O)=O

19
C6H5N3O3S2
C 0.997 -0.084 -0.799
N -0.543 -0.374 -2.733
H -1.443 1.686 1.379
C -1.129 -0.520 -1.562
N -3.687 -0.919 -1.452
S -0.868 -0.591 1.245
C 2.190 0.156 -0.001
O 4.321 0.640 0.202
H 2.149 0.103 1.079
C -2.541 -0.771 -1.518
N 3.258 0.426 -0.653
O -1.610 -1.810 1.270
H -2.801 0.669 0.769
C -1.985 0.751 1.481
C -0.298 -0.365 -0.413
S 1.047 -0.051 -2.510
H 5.050 0.821 -0.396
H -2.359 0.634 2.497
O 0.252 -0.401 2.116
SMILES: CS(=O)(=O)c1c(C#N)nsc1/C=N/O

27
C12H14O
H -2.764 1.609 -2.249
C 1.504 1.000 -0.452
C 3.261 0.924 0.789
H 1.109 0.863 -1.456
C 1.632 -1.127 1.087
C -3.103 0.888 -1.529
H 1.020 -2.648 -0.415
C -4.321 0.581 -1.021
C -1.960 -1.700 0.616
H 2.542 2.948 0.067
H 2.923 1.183 1.794
C 2.725 1.926 -0.257
C -4.103 -0.484 -0.093
H 0.683 1.275 0.212
C -0.662 -1.845 0.465
C 0.632 -1.957 0.328
H 3.355 1.943 -1.144
H 2.367 -1.781 1.562
H -5.254 1.051 -1.274
C -2.765 -0.742 -0.112
O -2.141 0.093 -0.988
H -2.495 -2.323 1.322
C 2.335 -0.146 0.167
H 2.867 -0.685 -0.621
H -4.835 -0.994 0.508
H 1.120 -0.576 1.878
H 4.330 0.724 0.814
SMILES: C(=CCC1CCC1)=Cc1ccco1